A relaxed molecule: calculated positions (Å); atoms in the order of the SMILES, hydrogens last

**CC(=O)CC(=N)OCC1CCC1**

atom x y z
C1 2.795 -0.659 -1.041
C2 3.278 0.563 -0.311
O3 4.325 0.593 0.293
C4 2.379 1.794 -0.353
C5 1.205 1.611 0.576
N6 1.136 1.922 1.802
O7 0.184 1.003 -0.055
C8 -0.957 0.690 0.759
C9 -1.908 -0.096 -0.094
C10 -3.140 -0.713 0.603
C11 -2.961 -1.962 -0.288
C12 -1.500 -1.523 -0.529
H13 2.794 -0.456 -2.113
H14 3.448 -1.499 -0.827
H15 1.766 -0.885 -0.760
H16 2.004 1.949 -1.365
H17 2.969 2.649 -0.035
H18 2.006 2.348 2.103
H19 -0.625 0.111 1.624
H20 -1.398 1.616 1.129
H21 -2.213 0.492 -0.960
H22 -2.919 -0.940 1.647
H23 -4.081 -0.171 0.549
H24 -3.551 -1.882 -1.200
H25 -3.133 -2.936 0.162
H26 -0.827 -1.967 0.207
H27 -1.079 -1.652 -1.522